**Enthalpies of isomers of C9H12ClNS (computed, gas phase, 298.15 K, ±0.5 kcal/mol)**

isomer: enthalpy above the lowest of these (kcal/mol)
CN(/C=C/c1cccs1)CCCl: 28.2
NC[C@H](CS)c1ccc(Cl)cc1: 7.2
CSC[C@H](N)c1ccc(Cl)cc1: 6.5
NC[C@H](S)Cc1ccc(Cl)cc1: 5.4
CS[C@H](Cl)Cc1ccc(N)cc1: 2.8
Nc1ccc(CSCCCl)cc1: 2.3
Nc1ccc(CC[C@H](S)Cl)cc1: 1.4
Nc1ccc([C@H](Cl)CCS)cc1: 0.0